Conformers (calculated, isolated molecules, atoms numbered as in the SMILES, hydrogens last, ±0.1 kcal/mol):

COC(=O)[C@@]1(OCC[C@@H]2CCCC[C@@]2(S)C=O)CCO[C@H]1P(C)C

conformer: shape, ΔE (kcal/mol)
1: C1-O2-C3-O4 0°; O2-C3-C5-O6 -149°; C3-C5-O6-C7 -81°; C5-O6-C7-C8 161°; O6-C7-C8-C9 168°; C8 on C9 equatorial; S15 on C14 axial; C16 on C14 equatorial, 0.00
2: C1-O2-C3-O4 -3°; O2-C3-C5-O6 11°; C3-C5-O6-C7 -69°; C5-O6-C7-C8 -133°; O6-C7-C8-C9 -171°; C8 on C9 axial; S15 on C14 equatorial; C16 on C14 axial, 0.68
3: C1-O2-C3-O4 6°; O2-C3-C5-O6 45°; C3-C5-O6-C7 -176°; C5-O6-C7-C8 92°; O6-C7-C8-C9 35°; C8 on C9 equatorial; S15 on C14 axial; C16 on C14 equatorial, 2.78
4: C1-O2-C3-O4 3°; O2-C3-C5-O6 43°; C3-C5-O6-C7 -177°; C5-O6-C7-C8 -93°; O6-C7-C8-C9 -48°; C8 on C9 axial; S15 on C14 equatorial; C16 on C14 axial, 4.13

COC(=O)[C@@]1(OCC[C@H]2CCCC[C@@]2(S)C=O)CCO[C@@H]1P(C)C

1: C1-O2-C3-O4 -1°; O2-C3-C5-O6 -41°; C3-C5-O6-C7 -54°; C5-O6-C7-C8 -157°; O6-C7-C8-C9 -172°; C8 on C9 axial; S15 on C14 axial; C16 on C14 equatorial, 0.00
2: C1-O2-C3-O4 3°; O2-C3-C5-O6 -157°; C3-C5-O6-C7 67°; C5-O6-C7-C8 -177°; O6-C7-C8-C9 176°; C8 on C9 equatorial; S15 on C14 equatorial; C16 on C14 axial, 0.00
3: C1-O2-C3-O4 -1°; O2-C3-C5-O6 23°; C3-C5-O6-C7 64°; C5-O6-C7-C8 -148°; O6-C7-C8-C9 -177°; C8 on C9 axial; S15 on C14 axial; C16 on C14 equatorial, 0.45
4: C1-O2-C3-O4 2°; O2-C3-C5-O6 -170°; C3-C5-O6-C7 64°; C5-O6-C7-C8 178°; O6-C7-C8-C9 171°; C8 on C9 equatorial; S15 on C14 equatorial; C16 on C14 axial, 0.47
5: C1-O2-C3-O4 3°; O2-C3-C5-O6 -134°; C3-C5-O6-C7 75°; C5-O6-C7-C8 -85°; O6-C7-C8-C9 -76°; C8 on C9 equatorial; S15 on C14 equatorial; C16 on C14 axial, 1.68

COC(=O)[C@@]1(OC[N+](=O)[O-])NCNC[C@@H]1O[C@H](C)F

1: C1-O2-C3-O4 5°; O2-C3-C5-O6 -177°; C3-C5-O6-C7 62°; C5-O6-C7-N8 113°; O6-C7-N8-O9 9°; C3 on C5 equatorial; O6 on C5 axial; O16 on C15 equatorial, 0.00
2: C1-O2-C3-O4 -1°; O2-C3-C5-O6 -86°; C3-C5-O6-C7 155°; C5-O6-C7-N8 -91°; O6-C7-N8-O9 3°, 4.16
3: C1-O2-C3-O4 2°; O2-C3-C5-O6 80°; C3-C5-O6-C7 148°; C5-O6-C7-N8 -90°; O6-C7-N8-O9 2°; hydrogen bond N11-H···O4 2.24 Å, 4.87
4: C1-O2-C3-O4 0°; O2-C3-C5-O6 179°; C3-C5-O6-C7 56°; C5-O6-C7-N8 -113°; O6-C7-N8-O9 172°; C3 on C5 equatorial; O6 on C5 axial; O16 on C15 equatorial, 8.01

COC(=O)[C@@]1(OC[N+](=O)[O-])NCNC[C@H]1O[C@H](C)F

1: C1-O2-C3-O4 -2°; O2-C3-C5-O6 50°; C3-C5-O6-C7 65°; C5-O6-C7-N8 97°; O6-C7-N8-O9 -164°; C3 on C5 equatorial; O6 on C5 axial; O16 on C15 axial, 0.00
2: C1-O2-C3-O4 2°; O2-C3-C5-O6 177°; C3-C5-O6-C7 67°; C5-O6-C7-N8 104°; O6-C7-N8-O9 167°; C3 on C5 axial; O6 on C5 equatorial; O16 on C15 equatorial; hydrogen bond N11-H···O10 2.17 Å, 0.55
3: C1-O2-C3-O4 1°; O2-C3-C5-O6 -119°; C3-C5-O6-C7 73°; C5-O6-C7-N8 89°; O6-C7-N8-O9 -160°; hydrogen bond N13-H···O10 2.14 Å, 1.03
4: C1-O2-C3-O4 3°; O2-C3-C5-O6 50°; C3-C5-O6-C7 116°; C5-O6-C7-N8 -79°; O6-C7-N8-O9 -169°, 4.03

COC(=O)[C@@]1(OCc2cccnc2)[C@@H](O)CC[C@H]1OC

1: C1-O2-C3-O4 -4°; O2-C3-C5-O6 41°; C3-C5-O6-C7 62°; C5-O6-C7-C8 -157°; O6-C7-C8-C9 -131°; hydrogen bond O15-H···O4 1.93 Å, 0.00
2: C1-O2-C3-O4 -2°; O2-C3-C5-O6 21°; C3-C5-O6-C7 67°; C5-O6-C7-C8 -162°; O6-C7-C8-C9 43°; hydrogen bond O15-H···O4 2.18 Å, 0.02
3: C1-O2-C3-O4 0°; O2-C3-C5-O6 -12°; C3-C5-O6-C7 -71°; C5-O6-C7-C8 161°; O6-C7-C8-C9 -52°, 0.70
4: C1-O2-C3-O4 -4°; O2-C3-C5-O6 42°; C3-C5-O6-C7 60°; C5-O6-C7-C8 106°; O6-C7-C8-C9 43°; hydrogen bond O15-H···O4 1.93 Å, 0.73
5: C1-O2-C3-O4 1°; O2-C3-C5-O6 -177°; C3-C5-O6-C7 70°; C5-O6-C7-C8 -161°; O6-C7-C8-C9 -110°, 1.75

COC(=O)[C@@]1(OCc2cccnc2)[C@@H](OC)CC[C@@H]1O

1: C1-O2-C3-O4 -4°; O2-C3-C5-O6 165°; C3-C5-O6-C7 -64°; C5-O6-C7-C8 158°; O6-C7-C8-C9 -65°; hydrogen bond O20-H···O6 2.04 Å, 0.00
2: C1-O2-C3-O4 1°; O2-C3-C5-O6 123°; C3-C5-O6-C7 -78°; C5-O6-C7-C8 65°; O6-C7-C8-C9 55°, 0.95
3: C1-O2-C3-O4 4°; O2-C3-C5-O6 -30°; C3-C5-O6-C7 -57°; C5-O6-C7-C8 -96°; O6-C7-C8-C9 116°, 1.60
4: C1-O2-C3-O4 3°; O2-C3-C5-O6 -26°; C3-C5-O6-C7 -68°; C5-O6-C7-C8 174°; O6-C7-C8-C9 79°, 2.10
5: C1-O2-C3-O4 4°; O2-C3-C5-O6 -24°; C3-C5-O6-C7 -60°; C5-O6-C7-C8 -170°; O6-C7-C8-C9 101°; hydrogen bond O20-H···O6 2.03 Å, 2.23